Conformers (computed, isolated molecules, atoms numbered as in the SMILES, hydrogens last, from a machine-learned potential, ±0.1 kcal/mol)

C[C@]1(C=O)CCC[C@H]([C@H](N)SCSc2ccsn2)C1

conformer: shape, ΔE (kcal/mol)
1: C1-C2-C3-O4 -105°; C7-C8-C9-N10 -66°; C8-C9-N10-H32 163°; C8-C9-S11-C12 -169°; C9-S11-C12-S13 71°; C1 on C2 equatorial; C3 on C2 axial; C9 on C8 equatorial; hydrogen bond N10-H···N18 2.22 Å, 0.00
2: C1-C2-C3-O4 -101°; C7-C8-C9-N10 -66°; C8-C9-N10-H32 177°; C8-C9-S11-C12 -100°; C9-S11-C12-S13 57°; C1 on C2 equatorial; C3 on C2 axial; C9 on C8 equatorial, 1.18
3: C1-C2-C3-O4 -108°; C7-C8-C9-N10 68°; C8-C9-N10-H32 176°; C8-C9-S11-C12 -135°; C9-S11-C12-S13 61°; C1 on C2 equatorial; C3 on C2 axial; C9 on C8 equatorial, 3.08
4: C1-C2-C3-O4 111°; C7-C8-C9-N10 -180°; C8-C9-N10-H32 -174°; C8-C9-S11-C12 -96°; C9-S11-C12-S13 -71°; C1 on C2 equatorial; C3 on C2 axial; C9 on C8 equatorial, 3.23
5: C1-C2-C3-O4 111°; C7-C8-C9-N10 69°; C8-C9-N10-H32 -56°; C8-C9-S11-C12 -163°; C9-S11-C12-S13 -161°; C1 on C2 equatorial; C3 on C2 axial; C9 on C8 equatorial, 4.78

C[C@]1(C=O)CCC[C@H]([C@@H](N)SCSc2ccsn2)C1

1: C1-C2-C3-O4 111°; C7-C8-C9-N10 -53°; C8-C9-N10-H32 -174°; C8-C9-S11-C12 96°; C9-S11-C12-S13 -66°; C1 on C2 equatorial; C3 on C2 axial; C9 on C8 equatorial, 0.00
2: C1-C2-C3-O4 0°; C7-C8-C9-N10 -54°; C8-C9-N10-H32 -175°; C8-C9-S11-C12 91°; C9-S11-C12-S13 -73°; C1 on C2 equatorial; C3 on C2 axial; C9 on C8 equatorial, 0.61
3: C1-C2-C3-O4 -107°; C7-C8-C9-N10 171°; C8-C9-N10-H32 67°; C8-C9-S11-C12 101°; C9-S11-C12-S13 73°; C1 on C2 equatorial; C3 on C2 axial; C9 on C8 equatorial, 2.14
4: C1-C2-C3-O4 -107°; C7-C8-C9-N10 57°; C8-C9-N10-H32 -64°; C8-C9-S11-C12 104°; C9-S11-C12-S13 73°; C1 on C2 equatorial; C3 on C2 axial; C9 on C8 equatorial, 3.33
5: C1-C2-C3-O4 -119°; C7-C8-C9-N10 -55°; C8-C9-N10-H32 74°; C8-C9-S11-C12 168°; C9-S11-C12-S13 -71°; hydrogen bond N10-H···N18 2.23 Å, 5.44

C[C@]1(C=O)CCC[C@@H]([C@@H](N)SCSc2ccsn2)C1

1: C1-C2-C3-O4 -123°; C7-C8-C9-N10 175°; C8-C9-N10-H32 67°; C8-C9-S11-C12 -40°; C9-S11-C12-S13 -63°; C1 on C2 axial; C3 on C2 equatorial; C9 on C8 equatorial, 0.00
2: C1-C2-C3-O4 123°; C7-C8-C9-N10 -62°; C8-C9-N10-H32 66°; C8-C9-S11-C12 103°; C9-S11-C12-S13 67°; C1 on C2 axial; C3 on C2 equatorial; C9 on C8 equatorial, 1.31
3: C1-C2-C3-O4 -121°; C7-C8-C9-N10 62°; C8-C9-N10-H32 -175°; C8-C9-S11-C12 -94°; C9-S11-C12-S13 -84°; C1 on C2 axial; C3 on C2 equatorial; C9 on C8 equatorial; hydrogen bond N10-H···N18 2.24 Å, 2.07
4: C1-C2-C3-O4 -124°; C7-C8-C9-N10 62°; C8-C9-N10-H32 -177°; C8-C9-S11-C12 -96°; C9-S11-C12-S13 -90°; C1 on C2 axial; C3 on C2 equatorial; C9 on C8 equatorial, 3.17
5: C1-C2-C3-O4 0°; C7-C8-C9-N10 -65°; C8-C9-N10-H32 -177°; C8-C9-S11-C12 -88°; C9-S11-C12-S13 -104°; C1 on C2 axial; C3 on C2 equatorial; C9 on C8 equatorial, 3.33

C[C@]1(C=O)CCC[C@](C)(/C=N/O)CC1

1: C1-C2-C3-O4 -112°; C7-C8-C10-N11 -126°; C10-N11-O12-H29 180°, 0.00
2: C1-C2-C3-O4 -111°; C7-C8-C10-N11 -7°; C10-N11-O12-H29 -179°, 0.10
3: C1-C2-C3-O4 -111°; C7-C8-C10-N11 114°; C10-N11-O12-H29 179°, 0.73
4: C1-C2-C3-O4 133°; C7-C8-C10-N11 -4°; C10-N11-O12-H29 -179°, 1.37
5: C1-C2-C3-O4 -3°; C7-C8-C10-N11 -115°; C10-N11-O12-H29 179°, 1.42

C[C@]1(C=O)CCC[C@@](C)(/C=N/O)CC1

1: C1-C2-C3-O4 -108°; C7-C8-C10-N11 120°; C10-N11-O12-H29 179°, 0.00
2: C1-C2-C3-O4 -111°; C7-C8-C10-N11 -126°; C10-N11-O12-H29 180°, 0.39
3: C1-C2-C3-O4 102°; C7-C8-C10-N11 -3°; C10-N11-O12-H29 180°, 0.68
4: C1-C2-C3-O4 103°; C7-C8-C10-N11 -122°; C10-N11-O12-H29 179°, 1.21
5: C1-C2-C3-O4 121°; C7-C8-C10-N11 -114°; C10-N11-O12-H29 180°, 1.87

C[C@]1(C=O)CCC[C@@](C)(/C=N\O)CC1

1: C1-C2-C3-O4 -116°; C7-C8-C10-N11 176°; C10-N11-O12-H29 180°, 0.00
2: C1-C2-C3-O4 -110°; C7-C8-C10-N11 179°; C10-N11-O12-H29 -180°, 0.39
3: C1-C2-C3-O4 4°; C7-C8-C10-N11 174°; C10-N11-O12-H29 180°, 0.73
4: C1-C2-C3-O4 -111°; C7-C8-C10-N11 -63°; C10-N11-O12-H29 179°, 0.81
5: C1-C2-C3-O4 101°; C7-C8-C10-N11 180°; C10-N11-O12-H29 -180°, 1.52